# Computed vibrations (gas phase, harmonic)

## O=C[C@]1(C(F)F)C[C@](O[C@H]2CCS[C@H]2F)(B(O)O)[C@@H]1Cl, C10H13BClF3O4S

Harmonic vibrations (cm^-1): 22, 35, 48, 58, 69, 87, 98, 105, 132, 142, 149, 155, 169, 185, 206, 235, 259, 267, 304, 354, 363, 385, 416, 430, 482, 487, 514, 527, 550, 568, 585, 604, 655, 664, 693, 711, 745, 790, 815, 859, 870, 888, 917, 946, 970, 987, 1010, 1024, 1037, 1050, 1062, 1066, 1086, 1104, 1115, 1139, 1150, 1173, 1183, 1201, 1216, 1248, 1253, 1276, 1278, 1303, 1312, 1319, 1344, 1360, 1391, 1400, 1415, 1423, 1439, 1441, 1478, 1492, 1509, 1770, 2971, 3040, 3070, 3077, 3081, 3087, 3122, 3122, 3130, 3140, 3165, 3845, 3850
Zero-point energy: 629.6 kJ/mol
Entropy at 298.15 K (vibrations below 60 cm^-1 counted as 60): 621.3 J/(mol K)
Rotational constants (GHz): 0.482, 0.179, 0.162

## OC[C@]12CSCC[C@H]1CO2, C7H12O2S

Harmonic vibrations (cm^-1): 37, 118, 143, 189, 222, 277, 332, 371, 390, 402, 468, 486, 619, 663, 680, 760, 774, 854, 863, 910, 934, 976, 1006, 1025, 1060, 1074, 1080, 1101, 1116, 1155, 1172, 1213, 1224, 1254, 1266, 1277, 1311, 1324, 1337, 1362, 1392, 1410, 1433, 1479, 1497, 1502, 1508, 1528, 3008, 3038, 3041, 3053, 3064, 3079, 3092, 3105, 3114, 3115, 3117, 3806
Zero-point energy: 491.7 kJ/mol
Entropy at 298.15 K (vibrations below 60 cm^-1 counted as 60): 401.6 J/(mol K)
Rotational constants (GHz): 1.761, 0.984, 0.832